Conformers of COC(=O)c1cc(N)nc(N)n1 (computed, gas phase, atoms numbered as in the SMILES, hydrogens last, ±0.1 kcal/mol):

conformer: shape | relative energy (kcal/mol)
1: C1-O2-C3-O4 -1°; O2-C3-C5-C6 -180°; C6-C7-N8-H17 -166°; N9-C10-N11-H19 165° | 0.00
2: C1-O2-C3-O4 1°; O2-C3-C5-C6 1°; C6-C7-N8-H17 -21°; N9-C10-N11-H19 18° | 1.15
3: C1-O2-C3-O4 167°; O2-C3-C5-C6 138°; C6-C7-N8-H17 -168°; N9-C10-N11-H19 19° | 7.08